Computed conformers (gas phase, atoms numbered as in the SMILES, hydrogens last, ±0.1 kcal/mol)

NCC(=S)[C@H]1CO1

conformer	shape	ΔE (kcal/mol)
1	H8-N1-C2-C3 66°; N1-C2-C3-S4 -86°; C2-C3-C5-C6 -39°	0.00
2	H8-N1-C2-C3 -85°; N1-C2-C3-S4 -132°; C2-C3-C5-C6 -62°	0.84
3	H8-N1-C2-C3 55°; N1-C2-C3-S4 -115°; C2-C3-C5-C6 -71°	0.98
4	H8-N1-C2-C3 161°; N1-C2-C3-S4 118°; C2-C3-C5-C6 -132°	3.16

CCNC(=O)[C@H](CN)SC

conformer	shape	ΔE (kcal/mol)
1	C1-C2-N3-C4 -81°; C2-N3-C4-O5 -6°; N3-C4-C6-C7 31°; C4-C6-C7-N8 -66°; C6-C7-N8-H20 176°; hydrogen bond N3-H···N8 2.02 Å	0.00
2	C1-C2-N3-C4 79°; C2-N3-C4-O5 6°; N3-C4-C6-C7 -178°; C4-C6-C7-N8 64°; C6-C7-N8-H20 59°	0.66
3	C1-C2-N3-C4 -83°; C2-N3-C4-O5 1°; N3-C4-C6-C7 -177°; C4-C6-C7-N8 65°; C6-C7-N8-H20 167°; hydrogen bond N8-H···O5 2.28 Å	0.67
4	C1-C2-N3-C4 82°; C2-N3-C4-O5 5°; N3-C4-C6-C7 172°; C4-C6-C7-N8 71°; C6-C7-N8-H20 170°; hydrogen bond N8-H···O5 2.26 Å	1.52
5	C1-C2-N3-C4 -80°; C2-N3-C4-O5 -3°; N3-C4-C6-C7 158°; C4-C6-C7-N8 172°; C6-C7-N8-H20 -68°	1.64

CC#CC/C(O)=N/C

conformer	shape	ΔE (kcal/mol)
1	C3-C4-C5-O6 -31°; C4-C5-O6-H14 13°	0.00
2	C3-C4-C5-O6 -64°; C4-C5-O6-H14 179°	1.94

CC#CC/C(O)=N\C

conformer	shape	ΔE (kcal/mol)
1	C3-C4-C5-O6 -102°; C4-C5-O6-H14 179°	0.00
2	C3-C4-C5-O6 1°; C4-C5-O6-H14 0°	3.15

C=C/C=C/C=C/C=C/N(C)C

conformer	shape	ΔE (kcal/mol)
1	C1-C2-C3-C4 -180°; C3-C4-C5-C6 -180°; C5-C6-C7-C8 -180°; C7-C8-N9-C10 151°	0.00
2	C1-C2-C3-C4 179°; C3-C4-C5-C6 179°; C5-C6-C7-C8 -28°; C7-C8-N9-C10 147°	2.88
3	C1-C2-C3-C4 26°; C3-C4-C5-C6 -179°; C5-C6-C7-C8 180°; C7-C8-N9-C10 -9°	3.17
4	C1-C2-C3-C4 -180°; C3-C4-C5-C6 -19°; C5-C6-C7-C8 179°; C7-C8-N9-C10 -149°	3.23
5	C1-C2-C3-C4 180°; C3-C4-C5-C6 -25°; C5-C6-C7-C8 -30°; C7-C8-N9-C10 6°	5.91

C=C/C=C/C=C/C=C\N(C)C

conformer	shape	ΔE (kcal/mol)
1	C1-C2-C3-C4 180°; C3-C4-C5-C6 178°; C5-C6-C7-C8 -180°; C7-C8-N9-C10 -5°	0.00
2	C1-C2-C3-C4 180°; C3-C4-C5-C6 13°; C5-C6-C7-C8 -178°; C7-C8-N9-C10 -6°	3.14
3	C1-C2-C3-C4 -25°; C3-C4-C5-C6 179°; C5-C6-C7-C8 179°; C7-C8-N9-C10 4°	3.14
4	C1-C2-C3-C4 179°; C3-C4-C5-C6 179°; C5-C6-C7-C8 -32°; C7-C8-N9-C10 -33°	3.37
5	C1-C2-C3-C4 -29°; C3-C4-C5-C6 -24°; C5-C6-C7-C8 177°; C7-C8-N9-C10 5°	6.25